Reaction energies (computed, isolated molecules, 298.15 K, machine-learned potential, ±0.7 kcal/mol)

| reaction | type | heat of reaction (kcal/mol) | Gibbs energy of reaction (kcal/mol) |
| --- | --- | --- | --- |
| COP(=O)(OCCl)c1cccc(CC#N)c1 + Cl (hydrogen chloride) → COP(=O)(OC)c1cccc(CC#N)c1 + ClCl (chlorine) | reverse of the chlorination of a saturated carbon | 28.5 | 27.0 |
| CC#N (acetonitrile) + COP(=O)(OC)c1cccc(C)c1 → COP(=O)(OC)c1cccc(CC#N)c1 + C (methane) | reverse of the exchange of groups with methane | -0.3 | 1.6 |
| COP(=O)(OC)c1cccc(CC#N)c1Cl + Cl (hydrogen chloride) → COP(=O)(OC)c1cccc(CC#N)c1 + ClCl (chlorine) | reverse of the chlorination of the aromatic ring | 27.2 | 26.3 |
| COP(=O)(OC)c1cccc(C(Cl)C#N)c1 + Cl (hydrogen chloride) → COP(=O)(OC)c1cccc(CC#N)c1 + ClCl (chlorine) | reverse of the chlorination of a saturated carbon | 22.8 | 22.0 |
| CC(=O)c1cc(Cl)c(C=O)cn1 + Cl (hydrogen chloride) → CC(=O)c1ccc(C=O)cn1 + ClCl (chlorine) | reverse of the chlorination of the aromatic ring | 26.8 | 26.4 |
| O=Cc1ccc(C(=O)CCl)nc1 + Cl (hydrogen chloride) → CC(=O)c1ccc(C=O)cn1 + ClCl (chlorine) | reverse of the chlorination of a saturated carbon | 23.9 | 23.2 |
| CC(=O)c1ccc(CO)cn1 → CC(=O)c1ccc(C=O)cn1 + [H][H] (hydrogen) | reverse of the hydrogenation of the C=O bond | 15.4 | 7.1 |
| C=O (formaldehyde) + CC(=O)c1ccc(C)cn1 → CC(=O)c1ccc(C=O)cn1 + C (methane) | reverse of the exchange of groups with methane | -10.2 | -8.3 |
| CP(CCl)CC#N + Cl (hydrogen chloride) → CP(C)CC#N + ClCl (chlorine) | reverse of the chlorination of a saturated carbon | 25.4 | 24.8 |
| CP(C)C(Cl)C#N + Cl (hydrogen chloride) → CP(C)CC#N + ClCl (chlorine) | reverse of the chlorination of a saturated carbon | 22.1 | 21.6 |
| CP(C)CC(N)=O → CP(C)CC#N + O (water) | reverse of the addition of water to the C≡N bond | 16.2 | 5.3 |
| C#N (hydrogen cyanide) + CCP(C)C → CP(C)CC#N + C (methane) | reverse of the exchange of groups with methane | -12.1 | -11.4 |
| O=Cc1cccc2ccc(C3CC3Cl)cc12 + Cl (hydrogen chloride) → O=Cc1cccc2ccc(C3CC3)cc12 + ClCl (chlorine) | reverse of the chlorination of a saturated carbon | 28.3 | 27.6 |
| O=Cc1cccc2ccc(C3CC3)c([N+](=O)[O-])c12 + O (water) → O=Cc1cccc2ccc(C3CC3)cc12 + O[N+](=O)[O-] (nitric acid) | reverse of the nitration of the aromatic ring with nitric acid | 20.1 | 18.6 |
| OC(O)c1cccc2ccc(C3CC3)cc12 → O=Cc1cccc2ccc(C3CC3)cc12 + O (water) | reverse of the hydration of the carbonyl group | 2.4 | -8.7 |
| O=Cc1ccc([N+](=O)[O-])c2ccc(C3CC3)cc12 + O (water) → O=Cc1cccc2ccc(C3CC3)cc12 + O[N+](=O)[O-] (nitric acid) | reverse of the nitration of the aromatic ring with nitric acid | 25.3 | 24.0 |
| CC(=O)OC(=O)C[Si](C)(C)C + CC=O (acetaldehyde) → C[Si](C)(C)CC(=O)OC(=O)CC=O + C (methane) | reverse of the exchange of groups with methane | -1.5 | 1.4 |
| C[Si](C)(C)CC(=O)OC(=O)CC=NO + O (water) → C[Si](C)(C)CC(=O)OC(=O)CC=O + NO (hydroxylamine) | reverse of the oxime formation | 12.6 | 11.6 |
| C[Si](C)(C)CC(=O)OC(=O)CC(O)O → C[Si](C)(C)CC(=O)OC(=O)CC=O + O (water) | reverse of the hydration of the carbonyl group | 8.3 | -3.1 |
| C[Si](C)(C)CC(=O)OC(=O)CC(O)C#N → C[Si](C)(C)CC(=O)OC(=O)CC=O + C#N (hydrogen cyanide) | reverse of the addition of hydrogen cyanide to the carbonyl group | 14.3 | 2.9 |
| C#Cc1nc(OC)oc1Cl + Cl (hydrogen chloride) → C#Cc1coc(OC)n1 + ClCl (chlorine) | reverse of the chlorination of the aromatic ring | 25.1 | 24.7 |
| C#Cc1nc(OC)oc1[N+](=O)[O-] + O (water) → C#Cc1coc(OC)n1 + O[N+](=O)[O-] (nitric acid) | reverse of the nitration of the aromatic ring with nitric acid | 21.6 | 20.5 |
| C=Cc1coc(OC)n1 → C#Cc1coc(OC)n1 + [H][H] (hydrogen) | reverse of the hydrogenation of the C#C bond to C=C | 44.4 | 35.3 |
| C#C (acetylene) + COc1nc(C)co1 → C#Cc1coc(OC)n1 + C (methane) | reverse of the exchange of groups with methane | -4.8 | -4.7 |